**Tautomers, calculated (isolated molecules, 298.15 K, from a machine-learned potential, ±0.6 kcal/mol)**

{"tautomer_a": "C=C(O)OC=Cc1cccc(SC)c1", "tautomer_b": "CSc1cccc(C=COC(C)=O)c1", "delta_h_a_to_b_kcal_per_mol": -26.3, "delta_g_a_to_b_kcal_per_mol": -26.5}